## Bond lengths and angles of Clc1ccc(/C=C/C=C\Br)cc1, computed (isolated molecules, atoms numbered as in the SMILES, hydrogens last)

bond: length (Å)
- Cl1-C2: 1.730
- C2:C3: 1.391
- C3:C4: 1.385
- C4:C5: 1.401
- C5-C6: 1.461
- C6=C7: 1.346
- C7-C8: 1.444
- C8=C9: 1.338
- C9-Br10: 1.882
- C5:C11: 1.398
- C11:C12: 1.389
- C12:C2: 1.387
- C3-H13: 1.080
- C4-H14: 1.081
- C6-H15: 1.086
- C7-H16: 1.082
- C8-H17: 1.085
- C9-H18: 1.077
- C11-H19: 1.082
- C12-H20: 1.080

angle: value (degrees)
- Cl1-C2-C3: 119.4
- Cl1-C2-C12: 119.7
- C3-C2-C12: 120.9
- C2-C3-C4: 119.4
- C3-C4-C5: 121.1
- C4-C5-C6: 123.1
- C4-C5-C11: 118.1
- C6-C5-C11: 118.8
- C5-C6-C7: 126.6
- C6-C7-C8: 122.0
- C7-C8-C9: 126.6
- C8-C9-Br10: 123.8
- C5-C11-C12: 121.5
- C11-C12-C2: 119.0